Conformers (computed, gas phase, atoms numbered as in the SMILES, hydrogens last, from a machine-learned potential, ±0.4 kJ/mol)

COCn1cccc1

conformer	shape	energy above the lowest (kJ/mol)
1	C1-O2-C3-N4 62°; O2-C3-N4-C5 63°	0.00
2	C1-O2-C3-N4 180°; O2-C3-N4-C5 -87°	9.37

17
COCn1cccc1 conformer 1, 0.00 kJ/mol
C -2.0238 0.9269 0.5361
O -1.0918 0.7834 1.5924
C -0.3084 -0.3672 1.4685
N 0.5043 -0.3733 0.2797
C 1.5004 0.5282 0.0050
C 1.9516 0.2932 -1.2693
C 1.1956 -0.7922 -1.7926
C 0.3083 -1.1732 -0.8184
H -2.7014 0.0689 0.4964
H -1.5192 1.0279 -0.4262
H -2.5936 1.8266 0.7435
H -0.9287 -1.2677 1.4328
H 0.3251 -0.3887 2.3516
H 1.7867 1.2647 0.7345
H 2.7371 0.8338 -1.7671
H 1.2927 -1.2404 -2.7655
H -0.4351 -1.9508 -0.8014

17
COCn1cccc1 conformer 2, 9.37 kJ/mol
C 0.6889 -2.5447 -1.3254
O 0.6719 -1.4659 -0.4162
C -0.2822 -0.5054 -0.7976
N -0.2819 0.5698 0.1341
C -1.0127 0.6146 1.2954
C -0.6657 1.7521 1.9764
C 0.3248 2.4214 1.2031
C 0.5432 1.6658 0.0808
H 0.9468 -2.2089 -2.3346
H 1.4426 -3.2436 -0.9782
H -0.2815 -3.0492 -1.3610
H -0.0456 -0.1138 -1.7921
H -1.2805 -0.9542 -0.8212
H -1.7120 -0.1682 1.5308
H -1.0793 2.0733 2.9161
H 0.8124 3.3504 1.4404
H 1.2106 1.8065 -0.7508

NC(=O)C[C@H](Cl)C1CC1

conformer	shape	energy above the lowest (kJ/mol)
1	H10-N1-C2-O3 163°; N1-C2-C4-C5 123°; C2-C4-C5-Cl6 -67°; C4-C5-C7-C8 -88°	0.00
2	H10-N1-C2-O3 179°; N1-C2-C4-C5 -134°; C2-C4-C5-Cl6 -168°; C4-C5-C7-C8 -88°	0.58
3	H10-N1-C2-O3 -10°; N1-C2-C4-C5 -81°; C2-C4-C5-Cl6 75°; C4-C5-C7-C8 -86°	3.17
4	H10-N1-C2-O3 7°; N1-C2-C4-C5 -154°; C2-C4-C5-Cl6 -170°; C4-C5-C7-C8 153°	4.57

19
NC(=O)C[C@H](Cl)C1CC1 conformer 1, 0.00 kJ/mol
N 1.3146 -0.7547 3.0520
C 0.2339 -0.6876 2.2292
O -0.7711 -1.3473 2.4052
C 0.3305 0.3036 1.0871
C 0.1264 -0.3905 -0.2464
Cl 1.5218 -1.5026 -0.5341
C -0.0025 0.5638 -1.3877
C -1.3771 1.0885 -1.7036
C -0.7024 0.1175 -2.6329
H 2.1982 -0.3995 2.7397
H 1.3206 -1.4969 3.7294
H 1.2761 0.8456 1.0841
H -0.4792 1.0233 1.2181
H -0.7457 -1.0392 -0.1844
H 0.8273 1.2475 -1.5070
H -1.4637 2.1180 -2.0135
H -2.1992 0.7202 -1.1073
H -1.0717 -0.8973 -2.6505
H -0.3368 0.4875 -3.5775

19
NC(=O)C[C@H](Cl)C1CC1 conformer 2, 0.58 kJ/mol
N 0.5455 -2.1453 -1.6325
C -0.4153 -1.2481 -1.2986
O -1.4874 -1.5839 -0.8326
C -0.0764 0.2074 -1.5620
C -0.4429 1.0574 -0.3567
Cl -0.3566 2.7925 -0.8407
C 0.4455 0.8242 0.8229
C 0.0832 -0.2755 1.7886
C -0.0574 1.1645 2.1922
H 1.4180 -1.8614 -2.0317
H 0.3452 -3.1223 -1.5220
H 0.9778 0.3443 -1.8052
H -0.6642 0.5244 -2.4232
H -1.4814 0.8741 -0.0905
H 1.4985 0.9887 0.6329
H 0.8925 -0.8463 2.2172
H -0.8165 -0.8353 1.5833
H 0.6479 1.5698 2.9003
H -1.0560 1.5707 2.2583

19
NC(=O)C[C@H](Cl)C1CC1 conformer 3, 3.17 kJ/mol
N -0.7780 -1.0228 -2.5790
C -1.2895 -0.2906 -1.5534
O -2.3494 -0.5593 -1.0205
C -0.4626 0.9103 -1.1303
C 0.7087 0.5623 -0.2160
Cl 2.0481 -0.2008 -1.1723
C 0.3339 -0.3175 0.9305
C -0.1969 0.3516 2.1676
C 1.1632 -0.2897 2.1766
H -1.2346 -1.8937 -2.7838
H 0.1903 -0.9228 -2.8252
H -0.0959 1.4519 -2.0013
H -1.1344 1.5562 -0.5677
H 1.1496 1.4852 0.1564
H -0.1200 -1.2601 0.6574
H -1.0040 -0.1373 2.6894
H -0.2403 1.4312 2.1712
H 1.2861 -1.2149 2.7168
H 2.0258 0.3608 2.1834

19
NC(=O)C[C@H](Cl)C1CC1 conformer 4, 4.57 kJ/mol
N -2.0572 -1.7591 -1.3900
C -1.0581 -1.6993 -0.4714
O -0.1503 -2.5076 -0.4431
C -1.1713 -0.5602 0.5242
C 0.1922 -0.1648 1.0650
Cl -0.0714 0.9713 2.4329
C 1.0685 0.4348 -0.0043
C 2.1650 1.4100 0.2876
C 0.9253 1.8639 -0.4386
H -2.0974 -2.5597 -1.9939
H -2.8391 -1.1349 -1.3525
H -1.8071 -0.9026 1.3424
H -1.6521 0.3075 0.0706
H 0.6795 -1.0334 1.4981
H 1.2747 -0.2870 -0.7840
H 3.0800 1.3117 -0.2755
H 2.2802 1.7417 1.3078
H 0.2413 2.4874 0.1177
H 0.9973 2.0802 -1.4932

N#C[C@H]([C@H]1CCCO1)n1nnc(Cl)n1

conformer	shape	energy above the lowest (kJ/mol)
1	C2-C3-C4-C5 -47°; C2-C3-N9-N10 -127°	0.00
2	C2-C3-C4-C5 67°; C2-C3-N9-N10 -119°	1.71
3	C2-C3-C4-C5 60°; C2-C3-N9-N10 -120°	2.09
4	C2-C3-C4-C5 -49°; C2-C3-N9-N10 38°	2.23
5	C2-C3-C4-C5 -55°; C2-C3-N9-N10 50°	2.86

N#C[C@H]([C@@H]1CCCO1)n1nnc(Cl)n1

conformer	shape	energy above the lowest (kJ/mol)
1	C2-C3-C4-C5 -67°; C2-C3-N9-N10 -129°	0.00
2	C2-C3-C4-C5 -57°; C2-C3-N9-N10 -128°	1.71
3	C2-C3-C4-C5 -58°; C2-C3-N9-N10 51°	3.77
4	C2-C3-C4-C5 -180°; C2-C3-N9-N10 -120°	4.14
5	C2-C3-C4-C5 -179°; C2-C3-N9-N10 67°	7.47